Computed conformers of CON1CCC(C(F)(F)F)CC1 (isolated molecules, atoms numbered as in the SMILES, hydrogens last, from a machine-learned potential, ±0.1 kcal/mol):

conformer	shape	energy above the lowest (kcal/mol)
1	C1-O2-N3-C4 -121°; C5-C6-C7-F8 63°; O2 on N3 equatorial; C7 on C6 equatorial	0.00
2	C1-O2-N3-C4 -121°; C5-C6-C7-F8 -62°; O2 on N3 axial; C7 on C6 equatorial	1.10
3	C1-O2-N3-C4 120°; C5-C6-C7-F8 63°; O2 on N3 equatorial; C7 on C6 axial	2.31
4	C1-O2-N3-C4 62°; C5-C6-C7-F8 -178°; O2 on N3 equatorial; C7 on C6 equatorial	5.56
5	C1-O2-N3-C4 -138°; C5-C6-C7-F8 63°	6.25